A relaxed molecule: calculated positions (Å); atoms in the order of the SMILES, hydrogens last

## COc1ccc([C@H]2O[C@@H]2Oc2ccccc2)cc1

atom x y z
C1 -5.816 -1.237 -1.253
O2 -5.364 0.073 -0.970
C3 -4.100 0.196 -0.487
C4 -3.689 1.496 -0.187
C5 -2.419 1.721 0.313
C6 -1.530 0.662 0.511
C7 -0.163 0.935 1.010
O8 0.585 -0.188 1.532
C9 1.030 0.431 0.344
O10 2.179 1.185 0.422
C11 3.362 0.494 0.297
C12 4.483 1.255 -0.015
C13 5.716 0.633 -0.143
C14 5.833 -0.743 0.033
C15 4.706 -1.490 0.345
C16 3.461 -0.880 0.487
C17 -1.951 -0.628 0.218
C18 -3.230 -0.871 -0.277
H19 -6.827 -1.131 -1.628
H20 -5.824 -1.853 -0.352
H21 -5.195 -1.715 -2.012
H22 -4.382 2.309 -0.345
H23 -2.112 2.731 0.552
H24 -0.032 1.844 1.586
H25 0.960 -0.186 -0.546
H26 4.370 2.320 -0.154
H27 6.587 1.225 -0.386
H28 6.794 -1.226 -0.069
H29 4.787 -2.557 0.495
H30 2.595 -1.462 0.765
H31 -1.279 -1.457 0.398
H32 -3.532 -1.886 -0.485